**Computed tautomers (isolated molecules, 298.15 K, ±1.7 to 4 kJ/mol)**

| tautomer A | tautomer B | ΔH (A to B) (kJ/mol) | ΔG (A to B) (kJ/mol) | B at equilibrium (%) |
| --- | --- | --- | --- | --- |
| CSC1CCC(C=O)S1 | CSC1CCC(=CO)S1 | 27.4 | 27.0 | <1 |
| CSC1CCCC2CSCNC21N(CCCO)c1ccc(S)cc1 | CSC1CCCC2CSCNC21N(CCCO)C1=CCC(=S)C=C1 | 105.5 | 108.8 | <1 |